Electron affinities of radicals, calculated (isolated molecules, 298.15 K, from a machine-learned potential, ±0.5 kcal/mol):

radical,anion,electron affinity (kcal/mol)
[NH]NC1CCC(S(=O)(=O)Nc2ccccc2)CC1,[NH-]NC1CCC(S(=O)(=O)Nc2ccccc2)CC1,9.2
NNC1CC[C](S(=O)(=O)Nc2ccccc2)CC1,NNC1CC[C-](S(=O)(=O)Nc2ccccc2)CC1,49.5
NNC1CCC(S(=O)(=O)[N]c2ccccc2)CC1,NNC1CCC(S(=O)(=O)[N-]c2ccccc2)CC1,72.4
C=C[C](NC=CC(C)=O)C(N)=O,C=C[C-](NC=CC(C)=O)C(N)=O,45.0
C=CC([N]C=CC(C)=O)C(N)=O,C=CC([N-]C=CC(C)=O)C(N)=O,65.6
[CH2]C(=O)C=CNC(C=C)C(N)=O,C=CC(NC=CC([CH2-])=O)C(N)=O,58.3
C=CC(NC=CC(C)=O)C([NH])=O,C=CC(NC=CC(C)=O)C([NH-])=O,81.8
NCCC([O])CC=O,NCCC([O-])CC=O,57.1
NCCC(O)[CH]C=O,NCCC(O)[CH-]C=O,52.3
CSc1cccc(C(=O)O[CH]C(C)=O)c1,CSc1cccc(C(=O)O[CH-]C(C)=O)c1,49.4
[CH2]C(=O)COC(=O)c1cccc(SC)c1,[CH2-]C(=O)COC(=O)c1cccc(SC)c1,52.1